**Calculated geometry and vibrations (gas phase, Å, at the energy minimum)**

Cc1cccnc1Br, C6H6BrN:

Harmonic vibrations (cm^-1): 129, 162, 214, 246, 308, 410, 445, 517, 554, 672, 745, 803, 823, 954, 995, 1012, 1067, 1076, 1089, 1144, 1223, 1272, 1298, 1423, 1430, 1480, 1487, 1503, 1608, 1630, 3046, 3116, 3134, 3182, 3190, 3215
Zero-point energy: 2.889 eV
Entropy at 298.15 K (vibrations below 60 cm^-1 counted as 60): 359.7 J/(mol K)
Rotational constants (GHz): 2.826, 1.025, 0.756

14
Cc1cccnc1Br
C 1.70 -0.57 -1.02
C 0.47 -0.11 -0.29
C -0.35 -0.99 0.39
C -1.48 -0.53 1.05
C -1.76 0.82 1.02
N -0.98 1.70 0.37
C 0.08 1.23 -0.25
Br 1.14 2.53 -1.14
H 1.81 -1.65 -0.92
H 1.65 -0.32 -2.08
H 2.59 -0.09 -0.62
H -0.11 -2.05 0.39
H -2.13 -1.21 1.58
H -2.62 1.24 1.52

Cc1cccnc1C(=O)O, C7H7NO2:

Harmonic vibrations (cm^-1): 75, 132, 186, 234, 236, 346, 395, 442, 496, 528, 576, 654, 705, 761, 773, 804, 834, 858, 961, 1004, 1023, 1067, 1086, 1117, 1163, 1217, 1248, 1300, 1318, 1414, 1429, 1462, 1484, 1498, 1501, 1624, 1636, 1827, 3056, 3137, 3138, 3185, 3191, 3215, 3579
Zero-point energy: 3.590 eV
Entropy at 298.15 K (vibrations below 60 cm^-1 counted as 60): 376.8 J/(mol K)
Rotational constants (GHz): 2.223, 1.284, 0.818

17
Cc1cccnc1C(=O)O
C -0.63 1.85 0.89
C -0.38 0.64 0.04
C -1.02 0.51 -1.20
C -0.79 -0.60 -2.00
C 0.08 -1.58 -1.55
N 0.70 -1.48 -0.37
C 0.48 -0.41 0.39
C 1.25 -0.42 1.69
O 1.19 0.44 2.52
O 2.01 -1.51 1.83
H -1.03 1.56 1.86
H 0.29 2.39 1.09
H -1.33 2.51 0.39
H -1.69 1.29 -1.53
H -1.28 -0.70 -2.95
H 0.28 -2.46 -2.13
H 1.87 -2.04 1.03

Cc1ncccc1C1CC1, C9H11N:

Harmonic vibrations (cm^-1): 57, 116, 126, 181, 208, 321, 347, 454, 478, 499, 567, 593, 717, 750, 793, 817, 831, 851, 922, 942, 965, 993, 994, 1054, 1058, 1072, 1083, 1101, 1133, 1134, 1183, 1206, 1227, 1264, 1284, 1303, 1398, 1409, 1473, 1475, 1479, 1492, 1501, 1518, 1617, 1639, 3039, 3099, 3142, 3145, 3151, 3155, 3174, 3186, 3208, 3231, 3244
Zero-point energy: 4.860 eV
Entropy at 298.15 K (vibrations below 60 cm^-1 counted as 60): 390.1 J/(mol K)
Rotational constants (GHz): 2.368, 1.142, 0.816

21
Cc1ncccc1C1CC1
C -1.14 -1.55 1.28
C -0.52 -1.22 -0.05
N -0.36 -2.24 -0.90
C 0.19 -1.99 -2.09
C 0.60 -0.73 -2.49
C 0.43 0.33 -1.60
C -0.13 0.10 -0.36
C -0.34 1.18 0.64
C 0.58 2.37 0.69
C 0.64 1.34 1.78
H -2.03 -0.93 1.46
H -0.44 -1.35 2.09
H -1.43 -2.59 1.29
H 0.31 -2.84 -2.75
H 1.03 -0.57 -3.47
H 0.72 1.33 -1.88
H -1.37 1.37 0.90
H 0.15 3.33 0.92
H 1.41 2.40 -0.00
H 0.24 1.59 2.75
H 1.49 0.67 1.79

Cc1ncccc1C=O, C7H7NO:

Harmonic vibrations (cm^-1): 83, 158, 189, 234, 260, 377, 433, 435, 511, 581, 675, 740, 743, 809, 893, 972, 995, 997, 1022, 1064, 1089, 1142, 1219, 1244, 1269, 1301, 1414, 1430, 1465, 1481, 1486, 1497, 1612, 1639, 1758, 2915, 3058, 3125, 3163, 3173, 3178, 3217
Zero-point energy: 3.412 eV
Entropy at 298.15 K (vibrations below 60 cm^-1 counted as 60): 363.7 J/(mol K)
Rotational constants (GHz): 3.063, 1.507, 1.016

16
Cc1ncccc1C=O
C -0.23 -1.10 1.87
C -0.04 -0.66 0.46
N 0.11 -1.63 -0.45
C 0.27 -1.29 -1.73
C 0.30 0.01 -2.20
C 0.15 1.03 -1.26
C -0.03 0.70 0.08
C -0.19 1.82 1.02
O -0.36 1.73 2.22
H -1.17 -0.73 2.27
H -0.22 -2.18 1.90
H 0.55 -0.70 2.51
H 0.39 -2.12 -2.42
H 0.44 0.22 -3.25
H 0.16 2.07 -1.56
H -0.14 2.82 0.54

Cc1ncccc1[N+](=O)[O-], C6H6N2O2:

Harmonic vibrations (cm^-1): 52, 125, 190, 225, 247, 360, 392, 430, 484, 557, 577, 676, 723, 751, 818, 835, 884, 978, 1000, 1004, 1065, 1088, 1109, 1167, 1245, 1273, 1292, 1390, 1418, 1461, 1478, 1495, 1498, 1584, 1617, 1652, 3063, 3135, 3164, 3182, 3216, 3231
Zero-point energy: 3.232 eV
Entropy at 298.15 K (vibrations below 60 cm^-1 counted as 60): 377.1 J/(mol K)
Rotational constants (GHz): 2.327, 1.277, 0.852

16
Cc1ncccc1[N+](=O)[O-]
C -1.31 -0.18 -1.74
C -0.43 0.26 -0.61
N -0.26 1.58 -0.48
C 0.50 2.04 0.51
C 1.12 1.24 1.46
C 0.95 -0.13 1.35
C 0.19 -0.61 0.30
N 0.06 -2.06 0.18
O -0.09 -2.53 -0.94
O 0.12 -2.71 1.21
H -0.72 -0.55 -2.57
H -1.88 0.69 -2.07
H -1.99 -0.97 -1.45
H 0.61 3.12 0.55
H 1.72 1.66 2.25
H 1.39 -0.83 2.05

Clc1cccnc1Cl, C5H3Cl2N:

Harmonic vibrations (cm^-1): 125, 203, 246, 359, 432, 451, 490, 531, 662, 745, 786, 810, 959, 996, 1056, 1079, 1145, 1190, 1246, 1275, 1434, 1469, 1604, 1610, 3192, 3209, 3222
Zero-point energy: 1.892 eV
Entropy at 298.15 K (vibrations below 60 cm^-1 counted as 60): 345.8 J/(mol K)
Rotational constants (GHz): 1.957, 1.486, 0.845

11
Clc1cccnc1Cl
Cl -0.66 1.45 -2.43
C -0.29 0.65 -0.96
C 0.18 -0.65 -0.98
C 0.47 -1.28 0.22
C 0.28 -0.57 1.40
N -0.17 0.69 1.43
C -0.44 1.28 0.28
Cl -1.03 2.90 0.36
H 0.31 -1.16 -1.93
H 0.84 -2.29 0.25
H 0.49 -1.01 2.36